A relaxed molecule: calculated positions (Å); atoms in the order of the SMILES, hydrogens last

20
C5H10O4S
C 1.248 1.007 2.620
S 0.077 1.465 1.352
O 0.754 2.488 0.490
C 0.158 -0.104 0.385
O 1.463 -0.549 0.190
C -0.518 0.200 -0.959
O 0.376 0.959 -1.753
C -0.824 -1.064 -1.735
C -1.918 -1.901 -1.144
O -2.497 -1.638 -0.115
H 2.175 0.697 2.146
H 1.394 1.890 3.237
H 0.821 0.199 3.213
H -0.400 -0.840 0.962
H 1.796 -0.050 -0.569
H -1.447 0.748 -0.772
H 0.562 1.772 -1.252
H 0.074 -1.682 -1.828
H -1.111 -0.796 -2.755
H -2.182 -2.807 -1.715

Bonds of each atom but hydrogen, with their lengths:
C1: S2 1.786, H11 1.086, H12 1.087, H13 1.089
S2: C1 1.786, O3 1.499, C4 1.845
O3: S2 1.499
C4: S2 1.845, O5 1.393, C6 1.535, H14 1.089
O5: C4 1.393, H15 0.967
C6: C4 1.535, O7 1.416, C8 1.514, H16 1.095
O7: C6 1.416, H17 0.973
C8: C6 1.514, C9 1.499, H18 1.094, H19 1.093
C9: C8 1.499, O10 1.210, H20 1.103
O10: C9 1.210

Double bonds: S2=O3, C9=O10

SMILES: C[S@@](=O)[C@H](O)[C@@H](O)CC=O